**Calculated deprotonation enthalpies of N#CCNC(=O)c1ccccc1 (isolated molecules, 298.15 K, machine-learned potential, ±0.02 eV)**

ion formed,atom,deprotonation enthalpy (eV)
N#CC[N-]C(=O)c1ccccc1,N,14.631
N#C[CH-]NC(=O)c1ccccc1,C,15.551